Acidities (calculated, isolated molecules, 298.15 K, ±2 kJ/mol):

CS(=O)(=O)c1ccc(C=O)nc1:

ion formed,atom,deprotonation enthalpy (kJ/mol)
[CH2-]S(=O)(=O)c1ccc(C=O)nc1,C,1470.0

Fc1ccc(F)c(NCC(Cc2nnco2)C(F)(F)F)c1:

ion formed,atom,deprotonation enthalpy (kJ/mol)
Fc1ccc(F)c([N-]CC(Cc2nnco2)C(F)(F)F)c1,N,1447.4

CC(C)(C)c1cc(S(C)(=O)=O)[nH]n1:

ion formed,atom,deprotonation enthalpy (kJ/mol)
CC(C)(C)c1cc(S(C)(=O)=O)[n-]n1,N,1396.6
[CH2-]S(=O)(=O)c1cc(C(C)(C)C)n[nH]1,C,1491.2